# Calculated binding of pairs of molecules (isolated molecules, best geometry found, against the relaxed molecules far apart, ±0.1 kcal/mol)

| pair | binding energy (kcal/mol) | closest contact |
| --- | --- | --- |
| C/N=C/CSC with hydrogen fluoride, F | 10.8 | N···H 1.66 Å |